Computed reaction enthalpies from bond strengths (gas phase, 298.15 K, bond dissociation enthalpies in kcal/mol, ±0.5 kcal/mol):

COc1cocc1NC(C)=O + O → CC(=O)Nc1cocc1O + CO
Broken: C-O in COc1cocc1NC(C)=O 106.3, O-H in O 118.6
Formed: C-O in CC(=O)Nc1cocc1O 116.1, O-H in CO 104.7
ΔH = 224.9 - 220.8 = 4.1 kcal/mol

COCC(C)(C)C(C)(C)C + [H][H] → CC(C)(C)C(C)(C)CO + C
Broken: O-C in COCC(C)(C)C(C)(C)C 82.7, H-H in [H][H] 104.1
Formed: O-H in CC(C)(C)C(C)(C)CO 103.5, C-H in C 104.7
ΔH = 186.8 - 208.2 = -21.4 kcal/mol